## Bond lengths and angles, calculated (isolated molecules, atoms numbered as in the SMILES, hydrogens last)

### CC(=O)[C@H](CCl)CC=O

| bond | length (Å) |
| --- | --- |
| C1-C2 | 1.500 |
| C2=O3 | 1.211 |
| C2-C4 | 1.529 |
| C4-C5 | 1.522 |
| C5-Cl6 | 1.787 |
| C4-C7 | 1.518 |
| C7-C8 | 1.500 |
| C8=O9 | 1.209 |

| angle | value (degrees) |
| --- | --- |
| C1-C2-O3 | 123.0 |
| C1-C2-C4 | 117.1 |
| O3-C2-C4 | 119.9 |
| C2-C4-C5 | 106.6 |
| C2-C4-C7 | 110.2 |
| C5-C4-C7 | 111.9 |
| C4-C5-Cl6 | 111.6 |
| C4-C7-C8 | 112.1 |
| C7-C8-O9 | 123.6 |

### C#C[C@@H]1C=C[C@H]([C@H]2CO2)C=C1

| bond | length (Å) |
| --- | --- |
| C1#C2 | 1.205 |
| C2-C3 | 1.470 |
| C3-C4 | 1.506 |
| C4=C5 | 1.331 |
| C5-C6 | 1.499 |
| C6-C7 | 1.512 |
| C7-C8 | 1.460 |
| C8-O9 | 1.432 |
| C6-C10 | 1.499 |
| C10=C11 | 1.331 |
| C11-C3 | 1.506 |
| O9-C7 | 1.427 |

| angle | value (degrees) |
| --- | --- |
| C1-C2-C3 | 179.2 |
| C2-C3-C4 | 110.4 |
| C2-C3-C11 | 110.6 |
| C4-C3-C11 | 112.4 |
| C3-C4-C5 | 123.5 |
| C4-C5-C6 | 124.0 |
| C5-C6-C7 | 109.9 |
| C5-C6-C10 | 112.4 |
| C7-C6-C10 | 109.8 |
| C6-C7-C8 | 121.4 |
| C6-C7-O9 | 115.9 |
| C8-C7-O9 | 59.4 |
| C7-C8-O9 | 59.1 |
| C8-O9-C7 | 61.4 |

### NC(=S)CC(F)F

| bond | length (Å) |
| --- | --- |
| N1-C2 | 1.342 |
| C2=S3 | 1.642 |
| C2-C4 | 1.511 |
| C4-C5 | 1.509 |
| C5-F6 | 1.354 |
| C5-F7 | 1.367 |

| angle | value (degrees) |
| --- | --- |
| N1-C2-S3 | 123.4 |
| N1-C2-C4 | 114.5 |
| S3-C2-C4 | 122.1 |
| C2-C4-C5 | 111.7 |
| C4-C5-F6 | 109.5 |
| C4-C5-F7 | 109.9 |
| F6-C5-F7 | 106.7 |

### CC(=O)C/C=N/C(=O)CCl

| bond | length (Å) |
| --- | --- |
| C1-C2 | 1.502 |
| C2=O3 | 1.208 |
| C2-C4 | 1.530 |
| C4-C5 | 1.493 |
| C5=N6 | 1.271 |
| N6-C7 | 1.405 |
| C7=O8 | 1.206 |
| C7-C9 | 1.512 |
| C9-Cl10 | 1.780 |

| angle | value (degrees) |
| --- | --- |
| C1-C2-O3 | 123.4 |
| C1-C2-C4 | 116.0 |
| O3-C2-C4 | 120.6 |
| C2-C4-C5 | 108.0 |
| C4-C5-N6 | 121.3 |
| C5-N6-C7 | 117.5 |
| N6-C7-O8 | 123.9 |
| N6-C7-C9 | 114.0 |
| O8-C7-C9 | 121.9 |
| C7-C9-Cl10 | 111.1 |